Reaction enthalpies from bond strengths, computed (isolated molecules, 298.15 K, bond dissociation enthalpies in kJ/mol, from a machine-learned potential, ±1.8 kJ/mol)

CSCO[SiH2]N + hydrogen chloride (Cl) -> CSC(Cl)O[SiH2]N + hydrogen ([H][H]): ΔH 64.1 kJ/mol
  broken: C-H in CSCO[SiH2]N 390.8, Cl-H in hydrogen chloride (Cl) 431.1
  formed: C-Cl in CSC(Cl)O[SiH2]N 322.4, H-H in hydrogen ([H][H]) 435.4